## Enthalpies of isomers of C6H9BrFN3O3 (calculated, gas phase, 298.15 K, from a machine-learned potential, ±1 kJ/mol)

| isomer | relative enthalpy (kJ/mol) |
| --- | --- |
| C[C@](CCF)(Oc1nnon1)[C@@H](O)Br | 0.0 |
| C[C@](CCF)(Oc1nnon1)[C@H](O)Br | 2.5 |